## Reaction energies (calculated, isolated molecules, 298.15 K, machine-learned potential, ±4 kJ/mol)

| reaction | ΔH (kJ/mol) | Gibbs energy of reaction (kJ/mol) |
| --- | --- | --- |
| CC(C)COCOCc1ccc(C#N)cc1 + water (O) -> CC(C)COCOCc1ccc(C(N)=O)cc1 | -68.3 | -22.0 |
| CC(C)COCOCc1ccc(C#N)cc1 + methane (C) -> ethane (CC) + CCCOCOCc1ccc(C#N)cc1 | 22.3 | 15.1 |
| CC(C)COCOCc1ccc(C#N)cc1 + chlorine (ClCl) -> CC(C)C(Cl)OCOCc1ccc(C#N)cc1 + hydrogen chloride (Cl) | -137.8 | -134.6 |
| CC(C)COCOCc1ccc(C#N)cc1 + chlorine (ClCl) -> CC(C)COCOCc1ccc(C#N)cc1Cl + hydrogen chloride (Cl) | -115.4 | -111.9 |
| CC(C)COCOCc1ccc(C#N)cc1 + chlorine (ClCl) -> CC(C)COC(Cl)OCc1ccc(C#N)cc1 + hydrogen chloride (Cl) | -129.5 | -128.2 |
| CC(C)COCOCc1ccc(C#N)cc1 + nitric acid (O[N+](=O)[O-]) -> CC(C)COCOCc1ccc(C#N)c([N+](=O)[O-])c1 + water (O) | -99.5 | -91.6 |
| CC(C)COCOCc1ccc(C#N)cc1 + methane (C) -> isobutane (CC(C)C) + COCOCc1ccc(C#N)cc1 | 28.5 | 17.7 |
| CC(C)COCOCc1ccc(C#N)cc1 + chlorine (ClCl) -> CC(C)COCOCc1ccc(C#N)c(Cl)c1 + hydrogen chloride (Cl) | -110.1 | -108.6 |
| CCCOCOCF + chlorine (ClCl) -> CC(Cl)COCOCF + hydrogen chloride (Cl) | -128.2 | -124.5 |
| CCCOCOCF + methane (C) -> ethane (CC) + CCOCOCF | 11.3 | 6.6 |
| CCCOCOCF + chlorine (ClCl) -> CCCOC(Cl)OCF + hydrogen chloride (Cl) | -130.2 | -126.9 |
| CCCOCOCN(C)C + chlorine (ClCl) -> CC(Cl)COCOCN(C)C + hydrogen chloride (Cl) | -121.9 | -117.1 |
| CCCOCOCN(C)C + methane (C) -> ethane (CC) + CCOCOCN(C)C | 11.0 | 6.0 |
| CCCOCOCN(C)C + chlorine (ClCl) -> CCCOCOCN(C)CCl + hydrogen chloride (Cl) | -135.7 | -133.1 |